Isomers, computed (gas phase, 298.15 K)

**C9H14O2 (±0.9 kJ/mol)**

isomer: ΔH relative to the lowest isomer listed (kJ/mol)
- COC(=O)[C@@H]1C[C@H]2CCC[C@@H]21: 92.5
- COC(=O)[C@@H]1C[C@@H]2CCC[C@H]21: 88.4
- COC(=O)[C@@H]1C[C@H]2CCC[C@H]21: 0.2
- COC(=O)[C@@H]1C[C@@H]2CCC[C@@H]21: 0.0

**C9H9F3OS (±3 kJ/mol)**

- C=C[C@@H](C#CC)S/C=C\OC(F)(F)F: 285.3
- FC(F)(F)O[C@@H]1CC[C@H]1c1cccs1: 70.2
- C[S@@](=O)Cc1ccc(C(F)(F)F)cc1: 46.1
- CSc1cccc(OCC(F)(F)F)c1: 33.5
- CSCOc1cccc(C(F)(F)F)c1: 32.4
- O=CC[C@@H](Cc1cccs1)C(F)(F)F: 17.9
- OCSCc1ccc(C(F)(F)F)cc1: 0.0

**C14H14ClN (±3 kJ/mol)**

- C=C[C@@H](C#CC)N/C=C/c1ccc(Cl)cc1: 305.3
- C=C[C@@H](Cl)C[C@@H](C=C)c1ccc(C#N)cc1: 155.1
- Clc1cccc(NCCc2ccccc2)c1: 31.8
- Cl[C@@H](CCc1ccccc1)c1ccncc1: 30.6
- Cc1ccc(C[C@@H](Cl)c2ccncc2)cc1: 22.2
- Nc1ccc([C@@H](Cl)Cc2ccccc2)cc1: 0.0

**C11H17F3N4O (±1.2 kJ/mol)**

- CN[C@@H]1CCC[C@@H]1[C@@H](COC(F)(F)F)c1ncn[nH]1: 11.3
- CN[C@@H]1CCC[C@@H]1[C@H](COC(F)(F)F)c1ncn[nH]1: 8.3
- CN[C@@H]1CCC[C@H]1[C@@H](COC(F)(F)F)c1ncn[nH]1: 2.4
- CN[C@@H]1CCC[C@H]1[C@H](COC(F)(F)F)c1ncn[nH]1: 0.0